Calculated tautomeric equilibria (gas phase, 298.15 K, ±0.02 eV):

| tautomer A | tautomer B | ΔH (A to B) (eV) | ΔG (A to B) (eV) | B at equilibrium (%) |
| --- | --- | --- | --- | --- |
| O=C1C=CC(C2CC2)=NC1 | Oc1ccc(C2CC2)nc1 | -0.684 | -0.654 | >99 |